Calculated conformers (gas phase, atoms numbered as in the SMILES, hydrogens last, ±0.1 kcal/mol)

**CCBCC=O**

conformer,shape,ΔE (kcal/mol)
1,C1-C2-B3-C4 0°; C2-B3-C4-C5 154°; B3-C4-C5-O6 -117°,0.00
2,C1-C2-B3-C4 161°; C2-B3-C4-C5 146°; B3-C4-C5-O6 -115°,0.20
3,C1-C2-B3-C4 174°; C2-B3-C4-C5 7°; B3-C4-C5-O6 -90°,0.77
4,C1-C2-B3-C4 -174°; C2-B3-C4-C5 3°; B3-C4-C5-O6 -95°,0.81

15
CCBCC=O conformer 1, 0.00 kcal/mol
C -1.328 1.543 0.257
C 0.023 1.220 0.887
B 0.712 -0.124 0.503
C 0.090 -1.162 -0.497
C 1.115 -2.008 -1.179
O 1.313 -2.009 -2.370
H -2.067 0.777 0.492
H -1.252 1.599 -0.829
H -1.719 2.496 0.609
H 0.753 2.008 0.657
H -0.038 1.253 1.981
H 1.750 -0.403 1.029
H -0.479 -1.814 0.187
H -0.607 -0.740 -1.218
H 1.733 -2.634 -0.510

15
CCBCC=O conformer 2, 0.20 kcal/mol
C 0.404 -1.382 -2.003
C 0.004 -1.113 -0.555
B 0.091 0.355 -0.049
C -0.681 0.819 1.238
C 0.049 1.865 2.015
O 0.479 1.707 3.132
H 1.392 -0.977 -2.216
H 0.423 -2.448 -2.226
H -0.296 -0.913 -2.695
H -0.967 -1.555 -0.319
H 0.700 -1.633 0.124
H 0.766 1.157 -0.627
H -0.999 0.005 1.888
H -1.578 1.293 0.809
H 0.213 2.821 1.484

15
CCBCC=O conformer 3, 0.77 kcal/mol
C -1.114 1.276 1.613
C -0.381 0.196 0.822
B -0.094 0.493 -0.678
C 0.772 -0.473 -1.579
C 1.140 -1.760 -0.923
O 2.144 -1.930 -0.271
H -0.531 2.196 1.644
H -1.304 0.969 2.640
H -2.071 1.515 1.152
H -0.951 -0.745 0.841
H 0.564 -0.079 1.306
H -0.516 1.480 -1.206
H 1.684 0.090 -1.809
H 0.253 -0.647 -2.525
H 0.406 -2.582 -1.026

15
CCBCC=O conformer 4, 0.81 kcal/mol
C -0.109 0.599 -2.258
C -0.307 0.453 -0.753
B 0.744 -0.395 0.021
C 0.590 -0.751 1.551
C -0.681 -0.277 2.169
O -0.799 0.763 2.774
H 0.888 0.975 -2.483
H -0.832 1.284 -2.699
H -0.213 -0.362 -2.761
H -0.268 1.439 -0.263
H -1.320 0.105 -0.521
H 1.745 -0.768 -0.515
H 1.442 -0.305 2.073
H 0.686 -1.837 1.651
H -1.565 -0.925 2.015

**CCBCCC**

conformer,shape,ΔE (kcal/mol)
1,C1-C2-B3-C4 1°; C2-B3-C4-C5 165°; B3-C4-C5-C6 -68°,0.00
2,C1-C2-B3-C4 0°; C2-B3-C4-C5 -180°; B3-C4-C5-C6 -180°,0.11
3,C1-C2-B3-C4 4°; C2-B3-C4-C5 -168°; B3-C4-C5-C6 -175°,0.13
4,C1-C2-B3-C4 -179°; C2-B3-C4-C5 0°; B3-C4-C5-C6 -180°,0.21
5,C1-C2-B3-C4 -163°; C2-B3-C4-C5 160°; B3-C4-C5-C6 -67°,0.69

19
CCBCCC conformer 1, 0.00 kcal/mol
C -2.124 0.088 -1.633
C -1.917 0.767 -0.283
B -0.699 0.316 0.588
C 0.328 -0.772 0.141
C 1.631 -0.850 0.932
C 2.494 0.384 0.707
H -3.014 0.458 -2.141
H -2.236 -0.991 -1.518
H -1.274 0.255 -2.295
H -2.818 0.679 0.336
H -1.810 1.852 -0.413
H -0.586 0.810 1.676
H 0.531 -0.711 -0.933
H -0.238 -1.712 0.250
H 2.194 -1.743 0.654
H 1.402 -0.942 1.996
H 3.424 0.336 1.272
H 1.963 1.286 1.013
H 2.748 0.490 -0.349

19
CCBCCC conformer 2, 0.11 kcal/mol
C 0.885 -2.219 1.284
C 0.625 -2.223 -0.220
B 0.120 -0.900 -0.883
C -0.135 0.412 -0.075
C -0.632 1.627 -0.851
C -0.846 2.848 0.032
H 1.640 -1.480 1.551
H 1.234 -3.188 1.639
H -0.019 -1.970 1.840
H -0.101 -3.004 -0.483
H 1.526 -2.530 -0.766
H -0.077 -0.917 -2.066
H -0.833 0.172 0.740
H 0.794 0.659 0.460
H -1.565 1.371 -1.358
H 0.082 1.865 -1.642
H -1.200 3.705 -0.541
H 0.083 3.134 0.526
H -1.580 2.638 0.810

19
CCBCCC conformer 3, 0.13 kcal/mol
C 0.533 1.597 -2.127
C 0.767 2.076 -0.697
B 0.435 1.091 0.470
C -0.043 -0.377 0.242
C -0.586 -1.136 1.449
C -0.920 -2.587 1.138
H 0.850 2.338 -2.861
H -0.522 1.389 -2.305
H 1.082 0.678 -2.330
H 0.218 3.007 -0.508
H 1.814 2.375 -0.559
H 0.613 1.481 1.590
H 0.854 -0.895 -0.139
H -0.744 -0.435 -0.599
H -1.480 -0.629 1.821
H 0.144 -1.090 2.260
H -1.307 -3.109 2.013
H -0.035 -3.122 0.791
H -1.672 -2.651 0.351

19
CCBCCC conformer 4, 0.21 kcal/mol
C -0.791 2.886 -1.023
C -0.150 1.602 -0.505
B -1.079 0.352 -0.369
C -0.574 -1.030 0.158
C 0.891 -1.170 0.556
C 1.239 -2.568 1.046
H -0.074 3.704 -1.092
H -1.600 3.208 -0.369
H -1.218 2.735 -2.013
H 0.320 1.771 0.473
H 0.696 1.309 -1.140
H -2.235 0.437 -0.678
H -0.830 -1.780 -0.604
H -1.220 -1.309 1.003
H 1.129 -0.443 1.336
H 1.528 -0.915 -0.295
H 2.288 -2.646 1.331
H 1.047 -3.309 0.270
H 0.635 -2.835 1.914

**CCBCCF**

conformer,shape,ΔE (kcal/mol)
1,C1-C2-B3-C4 0°; C2-B3-C4-C5 -180°; B3-C4-C5-F6 180°,0.00
2,C1-C2-B3-C4 -156°; C2-B3-C4-C5 -161°; B3-C4-C5-F6 -176°,0.41
3,C1-C2-B3-C4 0°; C2-B3-C4-C5 -153°; B3-C4-C5-F6 62°,0.43
4,C1-C2-B3-C4 -170°; C2-B3-C4-C5 -14°; B3-C4-C5-F6 -61°,0.70
5,C1-C2-B3-C4 -180°; C2-B3-C4-C5 -180°; B3-C4-C5-F6 -180°,0.90

16
CCBCCF conformer 1, 0.00 kcal/mol
C -2.030 0.808 -0.365
C -1.424 0.188 0.890
B 0.059 -0.294 0.828
C 0.936 -0.160 -0.461
C 2.342 -0.682 -0.336
F 3.035 -0.526 -1.534
H -1.481 1.698 -0.671
H -3.068 1.100 -0.211
H -2.006 0.110 -1.202
H -1.497 0.881 1.738
H -2.021 -0.671 1.223
H 0.526 -0.787 1.815
H 0.953 0.894 -0.763
H 0.421 -0.670 -1.283
H 2.353 -1.745 -0.096
H 2.902 -0.145 0.429

16
CCBCCF conformer 2, 0.41 kcal/mol
C -2.544 0.538 -0.538
C -1.315 0.500 0.369
B 0.029 0.064 -0.286
C 1.193 -0.540 0.567
C 2.554 -0.512 -0.076
F 3.492 -1.156 0.728
H -2.813 -0.464 -0.873
H -3.411 0.959 -0.032
H -2.350 1.136 -1.427
H -1.089 1.523 0.713
H -1.515 -0.055 1.289
H 0.178 0.209 -1.467
H 0.901 -1.589 0.725
H 1.232 -0.101 1.567
H 2.910 0.508 -0.221
H 2.548 -1.022 -1.038

16
CCBCCF conformer 3, 0.43 kcal/mol
C -1.149 -1.888 0.070
C -0.466 -1.165 -1.087
B 0.390 0.098 -0.763
C 0.588 0.683 0.677
C 0.878 2.162 0.711
F -0.207 2.848 0.163
H -0.420 -2.237 0.802
H -1.713 -2.755 -0.271
H -1.843 -1.230 0.592
H 0.164 -1.856 -1.659
H -1.209 -0.838 -1.827
H 0.974 0.629 -1.664
H 1.473 0.156 1.066
H -0.225 0.435 1.362
H 1.751 2.410 0.107
H 1.014 2.547 1.721

16
CCBCCF conformer 4, 0.70 kcal/mol
C -2.252 -0.950 0.506
C -0.766 -0.614 0.422
B -0.386 0.652 -0.405
C 1.090 1.016 -0.796
C 2.195 0.278 -0.080
F 2.112 0.536 1.289
H -2.658 -1.178 -0.480
H -2.444 -1.808 1.149
H -2.816 -0.104 0.899
H -0.356 -0.429 1.425
H -0.190 -1.477 0.068
H -1.248 1.389 -0.792
H 1.254 2.093 -0.726
H 1.164 0.796 -1.871
H 3.186 0.601 -0.400
H 2.115 -0.801 -0.207

**CCBCCN**

conformer,shape,ΔE (kcal/mol)
1,C1-C2-B3-C4 -1°; C2-B3-C4-C5 179°; B3-C4-C5-N6 -176°; C4-C5-N6-H17 -61°,0.00
2,C1-C2-B3-C4 166°; C2-B3-C4-C5 24°; B3-C4-C5-N6 65°; C4-C5-N6-H17 -179°,0.03
3,C1-C2-B3-C4 -155°; C2-B3-C4-C5 -158°; B3-C4-C5-N6 -171°; C4-C5-N6-H17 -179°,0.32
4,C1-C2-B3-C4 -179°; C2-B3-C4-C5 0°; B3-C4-C5-N6 176°; C4-C5-N6-H17 60°,0.34

18
CCBCCN conformer 1, 0.00 kcal/mol
C 2.032 -1.550 -0.252
C 1.971 -0.128 -0.801
B 0.673 0.703 -0.545
C -0.561 0.127 0.220
C -1.741 1.062 0.414
N -2.782 0.423 1.218
H 1.924 -1.559 0.833
H 2.976 -2.038 -0.492
H 1.231 -2.165 -0.661
H 2.812 0.468 -0.426
H 2.136 -0.127 -1.887
H 0.644 1.827 -0.963
H -0.884 -0.783 -0.305
H -0.226 -0.246 1.196
H -2.096 1.400 -0.567
H -1.410 1.954 0.948
H -3.121 -0.405 0.743
H -3.578 1.038 1.327

18
CCBCCN conformer 2, 0.03 kcal/mol
C 2.604 -0.727 0.656
C 1.181 -0.564 0.128
B 0.499 0.818 0.372
C -0.810 1.264 -0.368
C -1.702 0.154 -0.902
N -2.230 -0.617 0.227
H 3.290 -0.045 0.153
H 2.981 -1.739 0.514
H 2.649 -0.500 1.721
H 1.124 -0.839 -0.930
H 0.505 -1.277 0.619
H 1.007 1.593 1.134
H -1.400 1.950 0.248
H -0.456 1.888 -1.203
H -1.118 -0.528 -1.522
H -2.490 0.572 -1.538
H -2.810 -1.378 -0.100
H -2.826 -0.026 0.792

18
CCBCCN conformer 3, 0.32 kcal/mol
C -2.208 0.768 -2.088
C -1.687 0.502 -0.677
B -0.150 0.288 -0.518
C 0.448 -0.533 0.667
C 1.897 -0.265 1.031
N 2.378 -1.250 2.001
H -2.053 -0.098 -2.731
H -1.683 1.607 -2.542
H -3.273 0.994 -2.094
H -2.255 -0.292 -0.185
H -1.868 1.392 -0.051
H 0.591 0.771 -1.329
H 0.369 -1.580 0.332
H -0.192 -0.481 1.554
H 1.996 0.769 1.384
H 2.515 -0.351 0.137
H 3.338 -1.058 2.256
H 1.836 -1.186 2.854

18
CCBCCN conformer 4, 0.34 kcal/mol
C -2.714 0.380 1.124
C -1.254 0.071 0.806
B -0.759 0.410 -0.637
C 0.702 0.141 -1.125
C 1.681 -0.489 -0.152
N 2.965 -0.743 -0.807
H -3.381 -0.173 0.464
H -2.926 1.439 0.982
H -2.975 0.123 2.151
H -1.032 -0.987 0.995
H -0.589 0.595 1.506
H -1.516 0.908 -1.422
H 1.099 1.099 -1.488
H 0.649 -0.472 -2.033
H 1.293 -1.450 0.189
H 1.771 0.146 0.738
H 3.357 0.128 -1.142
H 3.631 -1.126 -0.150

**CCBCCO**

conformer,shape,ΔE (kcal/mol)
1,C1-C2-B3-C4 -163°; C2-B3-C4-C5 -138°; B3-C4-C5-O6 58°; C4-C5-O6-H17 -179°,0.00
2,C1-C2-B3-C4 7°; C2-B3-C4-C5 -125°; B3-C4-C5-O6 53°; C4-C5-O6-H17 -177°,0.09
3,C1-C2-B3-C4 -163°; C2-B3-C4-C5 -16°; B3-C4-C5-O6 -63°; C4-C5-O6-H17 -178°,0.39
4,C1-C2-B3-C4 154°; C2-B3-C4-C5 162°; B3-C4-C5-O6 174°; C4-C5-O6-H17 179°,0.46
5,C1-C2-B3-C4 -179°; C2-B3-C4-C5 180°; B3-C4-C5-O6 180°; C4-C5-O6-H17 180°,0.95

17
CCBCCO conformer 1, 0.00 kcal/mol
C -1.828 -1.541 -1.443
C -0.438 -1.020 -1.088
B -0.352 0.199 -0.123
C 0.947 1.066 0.022
C 1.237 1.404 1.468
O 1.347 0.155 2.153
H -2.400 -1.761 -0.542
H -1.784 -2.450 -2.043
H -2.390 -0.800 -2.011
H 0.167 -0.852 -1.984
H 0.120 -1.792 -0.535
H -1.299 0.499 0.549
H 0.764 2.000 -0.527
H 1.821 0.599 -0.437
H 0.415 1.992 1.885
H 2.163 1.975 1.574
H 1.510 0.326 3.082

17
CCBCCO conformer 2, 0.09 kcal/mol
C -2.068 -0.612 -0.558
C -1.472 0.790 -0.489
B 0.079 0.917 -0.378
C 1.102 -0.271 -0.495
C 1.965 -0.271 0.752
O 1.053 -0.270 1.854
H -1.710 -1.154 -1.434
H -3.156 -0.588 -0.608
H -1.788 -1.193 0.321
H -1.905 1.353 0.345
H -1.765 1.378 -1.371
H 0.541 2.011 -0.209
H 1.746 -0.105 -1.365
H 0.628 -1.246 -0.613
H 2.588 0.626 0.778
H 2.614 -1.149 0.799
H 1.550 -0.215 2.671

17
CCBCCO conformer 3, 0.39 kcal/mol
C -1.210 2.258 -0.611
C -0.687 0.833 -0.447
B 0.319 0.583 0.718
C 1.233 -0.688 0.812
C 0.860 -1.870 -0.055
O -0.426 -2.315 0.372
H -1.669 2.610 0.313
H -1.955 2.331 -1.402
H -0.403 2.950 -0.853
H -0.293 0.449 -1.393
H -1.517 0.149 -0.217
H 0.423 1.402 1.587
H 1.337 -1.014 1.850
H 2.235 -0.335 0.529
H 1.590 -2.677 0.050
H 0.829 -1.580 -1.110
H -0.668 -3.086 -0.143

17
CCBCCO conformer 4, 0.46 kcal/mol
C -2.526 -1.226 0.784
C -1.327 -0.310 1.026
B -0.174 -0.373 -0.022
C 0.783 0.838 -0.257
C 2.092 0.542 -0.949
O 2.762 1.775 -1.189
H -3.063 -0.935 -0.119
H -3.235 -1.198 1.610
H -2.203 -2.258 0.650
H -0.822 -0.614 1.957
H -1.645 0.719 1.213
H -0.019 -1.382 -0.653
H 0.959 1.404 0.662
H 0.202 1.522 -0.895
H 1.903 0.019 -1.890
H 2.710 -0.108 -0.323
H 3.603 1.588 -1.607

**CCBCN**

conformer,shape,ΔE (kcal/mol)
1,C1-C2-B3-C4 -173°; C2-B3-C4-N5 4°; B3-C4-N5-H14 -172°,0.00
2,C1-C2-B3-C4 -4°; C2-B3-C4-N5 -169°; B3-C4-N5-H14 -164°,0.33
3,C1-C2-B3-C4 -84°; C2-B3-C4-N5 -1°; B3-C4-N5-H14 -174°,0.62
4,C1-C2-B3-C4 -149°; C2-B3-C4-N5 -161°; B3-C4-N5-H14 -44°,0.64

15
CCBCN conformer 1, 0.00 kcal/mol
C 0.158 1.305 -1.957
C -0.101 0.788 -0.545
B 0.416 -0.644 -0.210
C 0.082 -1.362 1.135
N -0.830 -0.648 2.029
H -0.325 0.668 -2.696
H 1.224 1.309 -2.181
H -0.217 2.318 -2.098
H 0.363 1.459 0.194
H -1.166 0.830 -0.290
H 1.116 -1.240 -0.977
H -0.370 -2.324 0.865
H 1.043 -1.641 1.598
H -0.898 -1.108 2.925
H -0.496 0.289 2.207

15
CCBCN conformer 2, 0.33 kcal/mol
C -1.450 -1.399 -0.106
C -0.268 -1.074 -1.015
B 0.677 0.099 -0.602
C 0.408 0.990 0.648
N 1.242 2.186 0.749
H -1.111 -1.694 0.888
H -2.053 -2.214 -0.502
H -2.105 -0.537 0.018
H 0.346 -1.965 -1.187
H -0.624 -0.818 -2.023
H 1.659 0.297 -1.260
H -0.646 1.284 0.662
H 0.504 0.298 1.506
H 1.214 2.582 1.678
H 2.206 1.964 0.546

15
CCBCN conformer 3, 0.62 kcal/mol
C -0.775 1.487 -0.862
C 0.521 0.653 -1.001
B 0.092 -0.807 -0.662
C -0.003 -1.360 0.795
N 0.373 -0.426 1.857
H -1.147 1.448 0.161
H -1.557 1.119 -1.526
H -0.589 2.529 -1.117
H 0.909 0.759 -2.014
H 1.261 1.059 -0.309
H -0.279 -1.538 -1.535
H -1.047 -1.658 0.943
H 0.550 -2.314 0.813
H 0.386 -0.885 2.757
H 1.304 -0.066 1.701

15
CCBCN conformer 4, 0.64 kcal/mol
C -0.496 0.144 2.365
C -0.674 -0.458 0.971
B 0.392 -0.063 -0.096
C 0.036 0.037 -1.609
N 1.175 -0.015 -2.525
H 0.514 -0.031 2.734
H -0.655 1.221 2.349
H -1.196 -0.281 3.084
H -1.694 -0.317 0.606
H -0.548 -1.551 1.036
H 1.513 0.180 0.257
H -0.539 0.983 -1.662
H -0.687 -0.737 -1.883
H 1.929 0.564 -2.182
H 0.930 0.323 -3.444